Reaction thermochemistry (computed, isolated molecules, 298.15 K, ±0.6 kcal/mol):

reaction	reaction enthalpy (kcal/mol)
CP(C)C1SCC1N + chlorine (ClCl) → CP(C)C1(Cl)SCC1N + hydrogen chloride (Cl)	-31.5
CP(C)C1SCC1N + hydrogen peroxide (OO) → CP(C)C1C(N)CS1=O + water (O)	-51.0
CP(C)C1SCC1N + chlorine (ClCl) → CP(CCl)C1SCC1N + hydrogen chloride (Cl)	-26.4
Cc1cnc(CN)cn1 + chlorine (ClCl) → Cc1ncc(CN)nc1Cl + hydrogen chloride (Cl)	-30.2
Cc1cnc(CN)cn1 + chlorine (ClCl) → Cc1cnc(CN)c(Cl)n1 + hydrogen chloride (Cl)	-30.6
Oc1ncc(Br)cn1 + chlorine (ClCl) → Oc1ncc(Br)c(Cl)n1 + hydrogen chloride (Cl)	-28.9
Oc1ncc(Br)cn1 + nitric acid (O[N+](=O)[O-]) → O=[N+]([O-])c1nc(O)ncc1Br + water (O)	-21.8
Oc1ncc(Br)cn1 + hydrogen chloride (Cl) → Oc1ncc(Cl)cn1 + hydrogen bromide (Br)	1.3